Reaction enthalpies from bond strengths, calculated (gas phase, 298.15 K, bond dissociation enthalpies in kJ/mol, ±3 kJ/mol)

O=C(CC1CC1)OCCc1ccccc1 + C → COCCc1ccccc1 + O=CCC1CC1
Broken: O-C in O=C(CC1CC1)OCCc1ccccc1 420.1, C-H in C 438.0
Formed: O-C in COCCc1ccccc1 350.3, C-H in O=CCC1CC1 372.2
ΔH = 858.1 - 722.5 = 135.6 kJ/mol